## Reaction enthalpies from bond strengths, calculated (gas phase, 298.15 K, bond dissociation enthalpies in kJ/mol, ±2 kJ/mol)

COC(=O)CN(C)C + chlorine (ClCl) -> COC(=O)Cl + CN(C)CCl: ΔH -109.8 kJ/mol
  broken: C-C in COC(=O)CN(C)C 350.5, Cl-Cl in chlorine (ClCl) 242.0
  formed: C-Cl in COC(=O)Cl 359.7, C-Cl in CN(C)CCl 342.6

COC(=O)CNC(C)=O + bromine (BrBr) -> COC(=O)CNC(=O)CBr + hydrogen bromide (Br): ΔH -35.7 kJ/mol
  broken: C-H in COC(=O)CNC(C)=O 417.0, Br-Br in bromine (BrBr) 192.5
  formed: C-Br in COC(=O)CNC(=O)CBr 280.5, H-Br in hydrogen bromide (Br) 364.7

COC(=O)COC(=O)CC(=O)OO + water (O) -> COC(=O)COO + O=CCC(=O)OO: ΔH 351.3 kJ/mol
  broken: O-C in COC(=O)COC(=O)CC(=O)OO 433.7, O-H in water (O) 496.4
  formed: O-O in COC(=O)COO 200.3, C-H in O=CCC(=O)OO 378.5

COC(=O)COC(=O)CCN + chloromethane (CCl) -> CCCC(=O)OCC(=O)OC + NCl: ΔH 82.4 kJ/mol
  broken: C-N in COC(=O)COC(=O)CCN 365.2, C-Cl in chloromethane (CCl) 349.7
  formed: C-C in CCCC(=O)OCC(=O)OC 376.1, N-Cl in NCl 256.4